Proton affinities (calculated, gas phase, 298.15 K, machine-learned potential, ±2 kJ/mol):

NC(O)C(=O)OCC(=O)O

{"ion_formed": "[NH3+]C(O)C(=O)OCC(=O)O", "atom": "N", "proton_affinity_kj_per_mol": 916}
{"ion_formed": "NC(O)C(=[OH+])OCC(=O)O", "atom": "O", "proton_affinity_kj_per_mol": 841}
{"ion_formed": "NC(O)C(=O)[OH+]CC(=O)O", "atom": "O", "proton_affinity_kj_per_mol": 777}

NC(O)C(=O)OCCc1ccccc1

{"ion_formed": "[NH3+]C(O)C(=O)OCCc1ccccc1", "atom": "N", "proton_affinity_kj_per_mol": 930}
{"ion_formed": "NC(O)C(=[OH+])OCCc1ccccc1", "atom": "O", "proton_affinity_kj_per_mol": 861}

NC(O)C(=O)OCCl

{"ion_formed": "[NH3+]C(O)C(=O)OCCl", "atom": "N", "proton_affinity_kj_per_mol": 872}
{"ion_formed": "NC(O)C(=[OH+])OCCl", "atom": "O", "proton_affinity_kj_per_mol": 823}

NC(O)C(=O)OCS

{"ion_formed": "[NH3+]C(O)C(=O)OCS", "atom": "N", "proton_affinity_kj_per_mol": 882}
{"ion_formed": "NC(O)C(=[OH+])OCS", "atom": "O", "proton_affinity_kj_per_mol": 840}
{"ion_formed": "NC(O)C(=O)OC[SH2+]", "atom": "S", "proton_affinity_kj_per_mol": 776}

NC(O)C(=O)OCc1ccccc1

{"ion_formed": "[NH3+]C(O)C(=O)OCc1ccccc1", "atom": "N", "proton_affinity_kj_per_mol": 900}
{"ion_formed": "NC(O)C(=[OH+])OCc1ccccc1", "atom": "O", "proton_affinity_kj_per_mol": 864}

NC(S)C(=O)OCBr

{"ion_formed": "[NH3+]C(S)C(=O)OCBr", "atom": "N", "proton_affinity_kj_per_mol": 882}
{"ion_formed": "NC(S)C(=[OH+])OCBr", "atom": "O", "proton_affinity_kj_per_mol": 836}

NC(S)C(=O)OCC(=O)O

{"ion_formed": "[NH3+]C(S)C(=O)OCC(=O)O", "atom": "N", "proton_affinity_kj_per_mol": 907}
{"ion_formed": "NC(S)C(=[OH+])OCC(=O)O", "atom": "O", "proton_affinity_kj_per_mol": 852}

NC(S)C(=O)OCC1CC1

{"ion_formed": "[NH3+]C(S)C(=O)OCC1CC1", "atom": "N", "proton_affinity_kj_per_mol": 905}
{"ion_formed": "NC(S)C(=[OH+])OCC1CC1", "atom": "O", "proton_affinity_kj_per_mol": 872}

NC(S)C(=O)OCF

{"ion_formed": "[NH3+]C(S)C(=O)OCF", "atom": "N", "proton_affinity_kj_per_mol": 874}
{"ion_formed": "NC(S)C(=[OH+])OCF", "atom": "O", "proton_affinity_kj_per_mol": 825}

NC(S)C(=O)OCO

{"ion_formed": "[NH3+]C(S)C(=O)OCO", "atom": "N", "proton_affinity_kj_per_mol": 883}
{"ion_formed": "NC(S)C(=[OH+])OCO", "atom": "O", "proton_affinity_kj_per_mol": 845}

NC(S)C(=O)OC[N+](=O)[O-]

{"ion_formed": "[NH3+]C(S)C(=O)OC[N+](=O)[O-]", "atom": "N", "proton_affinity_kj_per_mol": 870}

NCC(N)C(=O)OCBr

{"ion_formed": "NC(C[NH3+])C(=O)OCBr", "atom": "N", "proton_affinity_kj_per_mol": 950}
{"ion_formed": "NCC([NH3+])C(=O)OCBr", "atom": "N", "proton_affinity_kj_per_mol": 943}